Acidities (computed, gas phase, 298.15 K, machine-learned potential, ±0.5 kcal/mol)

OB(O)c1ccc(C2CO2)o1

{"ion_formed": "[O-]B(O)c1ccc(C2CO2)o1", "atom": "O", "deprotonation_enthalpy_kcal_per_mol": 351.9}

CC(CC=O)CN(C)C

{"ion_formed": "CC([CH-]C=O)CN(C)C", "atom": "C", "deprotonation_enthalpy_kcal_per_mol": 362.3}

CC(=O)OC1CCN(O)C1

{"ion_formed": "[CH2-]C(=O)OC1CCN(O)C1", "atom": "C", "deprotonation_enthalpy_kcal_per_mol": 363.4}
{"ion_formed": "CC(=O)OC1CCN([O-])C1", "atom": "O", "deprotonation_enthalpy_kcal_per_mol": 370.9}

C=CC(NC(C)=O)OC=CCC

{"ion_formed": "C=CC([N-]C(C)=O)OC=CCC", "atom": "N", "deprotonation_enthalpy_kcal_per_mol": 350.2}
{"ion_formed": "C=CC(NC([CH2-])=O)OC=CCC", "atom": "C", "deprotonation_enthalpy_kcal_per_mol": 366.6}